Bonds broken and formed, computed (gas phase, 298.15 K, bond dissociation enthalpies in kJ/mol, from a machine-learned potential, ±3 kJ/mol)

CC(=O)Nc1n[nH]c(C=O)c1NC(C)=O + F → CF + CC(=O)Nc1c(NC=O)n[nH]c1C=O: ΔH 86.5 kJ/mol
  broken: C-C in CC(=O)Nc1n[nH]c(C=O)c1NC(C)=O 383.2, F-H in F 570.3
  formed: C-F in CF 461.5, C-H in CC(=O)Nc1c(NC=O)n[nH]c1C=O 405.5